Deprotonation enthalpies, computed (isolated molecules, 298.15 K, from a machine-learned potential, ±1.8 kJ/mol):

Nc1coc(O)n1

{"ion_formed": "Nc1coc([O-])n1", "atom": "O", "deprotonation_enthalpy_kj_per_mol": 1401}
{"ion_formed": "[NH-]c1coc(O)n1", "atom": "N", "deprotonation_enthalpy_kj_per_mol": 1541}

Nc1coc(S)n1

{"ion_formed": "Nc1coc([S-])n1", "atom": "S", "deprotonation_enthalpy_kj_per_mol": 1388}
{"ion_formed": "[NH-]c1coc(S)n1", "atom": "N", "deprotonation_enthalpy_kj_per_mol": 1533}

Nc1cocn1

{"ion_formed": "[NH-]c1cocn1", "atom": "N", "deprotonation_enthalpy_kj_per_mol": 1549}